# Computed geometry and vibrations (isolated molecules, Å, at the energy minimum)

## CC1(CNN)CC1, C5H12N2

19
C5H12N2
H 1.727 0.675 -0.737
C 0.601 -0.455 0.509
C -0.697 0.066 -0.048
H -0.146 2.154 0.497
H -2.163 -0.218 -1.592
H 3.078 -1.634 -0.058
H -1.426 0.601 1.985
C -0.918 1.551 0.039
C -1.228 -0.666 -1.253
H -1.423 -1.712 -1.011
H -0.512 -0.636 -2.072
N 2.961 -0.636 0.058
C -1.686 0.614 0.937
N 1.677 -0.296 -0.460
H -1.451 2.032 -0.768
H 0.512 -1.520 0.737
H 3.002 -0.445 1.057
H -2.734 0.462 0.726
H 0.827 0.064 1.454

Harmonic vibrations (cm^-1): 95, 118, 174, 216, 309, 324, 339, 368, 420, 481, 742, 792, 828, 884, 929, 945, 962, 970, 1004, 1041, 1075, 1079, 1112, 1152, 1174, 1193, 1232, 1330, 1333, 1370, 1404, 1427, 1471, 1491, 1502, 1511, 1514, 1524, 1682, 2931, 3032, 3042, 3103, 3123, 3135, 3141, 3221, 3234, 3416, 3521, 3558
Zero-point energy: 4.710 eV
Entropy at 298.15 K (vibrations below 60 cm^-1 counted as 60): 364.6 J/(mol K)
Rotational constants (GHz): 5.011, 1.560, 1.401

## C[C@]1(CNc2ncccc2C#N)C[C@H]2[C@H](CO)CN[C@]2(C(=O)O)C1, C17H22N4O3

46
C17H22N4O3
C 0.052 -1.579 -0.624
H 2.136 -5.768 2.912
C -1.600 1.420 0.071
C -2.753 0.747 -0.700
C 1.088 -4.265 1.814
N -1.110 -4.326 3.171
N -2.180 2.594 0.739
H -0.365 0.355 -2.198
O -2.606 -0.062 -1.580
C 0.209 0.815 -1.396
C 0.289 -0.138 -0.157
C 2.186 -5.064 2.094
C -1.236 3.158 -1.484
H 0.225 3.796 -2.912
H 0.818 -1.848 -1.348
H 1.077 5.394 -1.453
H 1.207 1.055 -1.762
H 1.695 -0.598 1.433
C -0.825 0.349 0.841
H -3.106 3.938 -0.627
C -2.101 3.681 -0.295
C -0.512 2.011 -0.809
C 1.656 -0.016 0.511
H -1.645 4.564 0.145
H -3.780 1.777 0.429
H -1.886 2.776 -2.277
H 1.863 1.026 0.763
C 1.160 -3.339 0.737
H 4.205 -5.540 1.496
N 2.267 -3.221 -0.004
H 0.180 2.474 -0.095
O 0.519 4.715 -1.073
H -1.454 -0.467 1.199
H -0.362 0.809 1.717
O -3.961 1.107 -0.266
H 2.442 -0.380 -0.149
H -0.739 -2.708 0.988
H 4.176 -3.871 -0.342
N 0.095 -2.556 0.447
C 3.328 -4.940 1.314
C 3.305 -4.005 0.289
C -0.108 -4.334 2.587
H -0.922 -1.641 -1.106
H -0.966 5.037 -2.489
H -1.609 2.842 1.535
C -0.350 4.226 -2.088

Harmonic vibrations (cm^-1): 21, 28, 30, 51, 70, 84, 95, 100, 123, 139, 142, 181, 195, 209, 230, 241, 248, 274, 289, 308, 337, 354, 370, 396, 418, 432, 441, 458, 466, 490, 514, 532, 569, 577, 582, 599, 622, 628, 644, 694, 751, 758, 777, 778, 792, 797, 805, 867, 876, 892, 906, 915, 927, 951, 967, 975, 985, 990, 991, 993, 1051, 1068, 1080, 1091, 1104, 1116, 1122, 1134, 1152, 1167, 1186, 1194, 1198, 1203, 1204, 1224, 1243, 1263, 1270, 1280, 1289, 1296, 1305, 1314, 1334, 1346, 1350, 1362, 1374, 1392, 1396, 1412, 1416, 1448, 1448, 1453, 1454, 1484, 1488, 1495, 1498, 1507, 1510, 1514, 1526, 1568, 1630, 1646, 1819, 2263, 3002, 3007, 3026, 3040, 3046, 3048, 3064, 3067, 3077, 3094, 3098, 3117, 3122, 3125, 3135, 3171, 3202, 3227, 3429, 3542, 3626, 3866
Zero-point energy: 10.457 eV
Entropy at 298.15 K (vibrations below 60 cm^-1 counted as 60): 647.4 J/(mol K)
Rotational constants (GHz): 0.496, 0.122, 0.108

## C[C@]1(CNc2ncccc2C#N)C[C@H]2[C@@H](CO)CN[C@@]2(C(=O)O)C1, C17H22N4O3

46
C17H22N4O3
H 3.053 -0.836 1.116
H -3.198 -2.042 1.013
H 3.607 -2.767 -0.756
C -0.140 4.501 -3.338
N -1.482 2.741 -2.378
H -3.916 -0.444 0.803
N 1.092 0.003 1.178
H -1.281 0.972 1.785
C 0.048 -0.750 1.869
N 2.783 2.194 -0.255
O 3.173 -3.564 -0.447
C 0.002 -2.043 1.043
C 0.817 3.021 -1.717
C -1.319 3.783 -3.195
H -0.508 -2.834 1.592
H 1.382 -2.905 -1.262
O -0.369 -1.755 4.021
H -2.008 -0.496 2.443
H -1.293 -2.465 -0.671
H 1.314 -4.259 -0.132
H 1.894 -2.776 1.728
H -0.122 -1.185 -0.941
C -0.435 2.348 -1.638
O 1.422 -0.428 3.807
N -0.606 1.291 -0.821
C -1.815 -0.553 0.271
C -3.213 -1.159 0.374
C 0.950 4.102 -2.576
H -2.650 1.329 -0.373
C -1.331 -0.113 1.680
H 1.525 0.700 1.767
C 1.485 -2.338 0.814
H 2.236 -0.709 -0.439
C 1.915 2.581 -0.919
H -2.195 4.059 -3.769
H -3.583 -1.455 -0.609
C 1.784 -3.295 -0.322
C 0.320 -1.046 3.334
H 0.144 0.991 -0.193
C 2.088 -0.935 0.622
C -1.886 0.620 -0.705
C -0.794 -1.619 -0.198
H 1.898 4.615 -2.638
H 1.491 -0.677 4.738
H -2.201 0.261 -1.688
H -0.080 5.336 -4.017

Harmonic vibrations (cm^-1): 20, 25, 33, 55, 78, 90, 103, 114, 119, 128, 145, 152, 177, 192, 226, 231, 270, 276, 279, 295, 344, 356, 359, 385, 399, 409, 440, 455, 476, 492, 510, 528, 565, 582, 604, 615, 632, 658, 672, 681, 735, 765, 771, 776, 792, 799, 820, 828, 879, 902, 913, 921, 930, 951, 959, 972, 974, 990, 1010, 1027, 1058, 1066, 1082, 1088, 1098, 1112, 1117, 1127, 1135, 1161, 1174, 1196, 1202, 1206, 1220, 1228, 1256, 1266, 1267, 1278, 1289, 1292, 1308, 1312, 1325, 1347, 1352, 1366, 1371, 1379, 1382, 1386, 1404, 1413, 1430, 1450, 1472, 1491, 1500, 1503, 1506, 1508, 1512, 1524, 1532, 1573, 1639, 1645, 1805, 2263, 3010, 3018, 3018, 3026, 3038, 3048, 3052, 3056, 3085, 3089, 3097, 3101, 3103, 3106, 3108, 3170, 3200, 3226, 3277, 3570, 3761, 3839
Zero-point energy: 10.446 eV
Entropy at 298.15 K (vibrations below 60 cm^-1 counted as 60): 647.3 J/(mol K)
Rotational constants (GHz): 0.360, 0.160, 0.146

## C[C@@]1(CO)C[C@H](Cl)[C@H]([Si](C)(C)CCCO)C1, C12H25ClO2Si

41
C12H25ClO2Si
Cl 1.482 1.064 -1.693
C -1.994 1.855 -1.265
H 2.596 -0.760 1.241
H -2.838 -1.293 1.058
H -1.235 2.163 -1.983
H 0.252 -2.407 -3.605
H 2.066 3.127 2.602
Si -1.637 0.164 -0.564
H -0.113 -0.748 1.091
C 2.493 2.496 1.822
H -1.727 -3.524 -3.306
H 2.797 0.329 3.470
C 1.773 0.555 3.169
C 1.735 1.170 1.773
H -2.962 1.856 -1.768
C -1.499 -1.108 -1.935
C 2.361 0.184 0.746
O 2.428 3.262 0.636
C -0.941 -3.518 -2.544
H -3.085 0.411 1.434
H -2.207 -2.893 -0.945
H 2.550 2.685 -0.124
H -2.387 -1.061 -2.573
H 3.287 0.552 0.305
H 1.343 1.234 3.906
C -1.297 -2.541 -1.437
H -0.499 -2.582 -0.690
H -2.032 2.606 -0.475
H 1.385 -1.075 -0.772
C -0.026 0.124 0.426
C -3.009 -0.310 0.618
C 1.293 -0.097 -0.308
O 0.322 -3.237 -3.130
H -0.411 1.449 2.136
H 1.205 -0.376 3.194
H -0.855 -4.527 -2.144
H -0.654 -0.797 -2.559
H 3.535 2.292 2.094
H -3.974 -0.334 0.109
H 0.202 2.259 0.694
C 0.277 1.352 1.295

Harmonic vibrations (cm^-1): 6, 30, 58, 68, 85, 100, 110, 139, 142, 149, 160, 164, 180, 199, 205, 225, 243, 260, 266, 274, 301, 303, 335, 350, 363, 408, 424, 480, 508, 548, 607, 644, 665, 680, 694, 718, 744, 767, 798, 805, 850, 859, 885, 890, 892, 918, 929, 942, 983, 1013, 1018, 1032, 1052, 1057, 1096, 1103, 1116, 1164, 1169, 1180, 1190, 1203, 1223, 1250, 1268, 1280, 1287, 1290, 1293, 1300, 1302, 1318, 1340, 1361, 1372, 1377, 1389, 1408, 1419, 1439, 1454, 1460, 1462, 1469, 1474, 1483, 1490, 1498, 1502, 1508, 1512, 1517, 2970, 2989, 3007, 3010, 3024, 3024, 3024, 3031, 3042, 3050, 3050, 3073, 3074, 3095, 3098, 3100, 3101, 3105, 3106, 3108, 3109, 3121, 3132, 3791, 3844
Zero-point energy: 9.706 eV
Entropy at 298.15 K (vibrations below 60 cm^-1 counted as 60): 620.4 J/(mol K)
Rotational constants (GHz): 0.583, 0.264, 0.242

## CC(C)(C)[C@@H]1CC[C@@](C)(CO)CC1, C12H24O

37
C12H24O
H 1.144 -0.418 3.345
H 0.293 2.169 -2.842
C -1.016 1.426 -1.289
H -2.383 0.333 -0.044
C -0.676 -0.927 -0.347
H 2.438 -1.600 3.139
H -0.467 -2.319 2.608
H -1.623 3.416 -1.843
H 1.438 1.333 1.175
C -1.673 0.113 -0.851
C 0.171 -0.388 0.808
C -0.202 1.236 -2.567
C 0.867 0.898 0.355
H -0.856 0.948 -3.389
H -2.640 2.665 -0.608
C 1.130 -1.438 1.425
H 2.544 -0.039 2.336
C -0.136 1.934 -0.143
H 1.708 -2.410 -0.441
H 0.566 0.472 -2.457
H -2.247 -0.310 -1.681
H -3.536 1.416 -2.292
H -0.783 2.223 0.693
C 1.856 -0.831 2.628
C 0.326 -2.639 1.929
H 1.582 0.669 -0.439
C 2.173 -1.932 0.422
C -2.094 2.480 -1.540
H 0.979 -3.323 2.473
H 2.806 -1.120 0.064
H -0.128 -3.199 1.113
H -1.227 -1.815 -0.036
H 2.821 -2.670 0.897
H 0.389 2.839 -0.462
O -2.997 2.153 -2.586
H -0.524 -0.110 1.613
H -0.024 -1.236 -1.168

Harmonic vibrations (cm^-1): 23, 58, 114, 162, 184, 206, 220, 237, 247, 265, 271, 275, 284, 327, 334, 345, 378, 390, 416, 433, 446, 479, 487, 534, 610, 732, 773, 798, 840, 902, 928, 935, 941, 949, 952, 956, 983, 1010, 1014, 1026, 1050, 1056, 1064, 1079, 1117, 1150, 1162, 1194, 1204, 1222, 1248, 1264, 1281, 1297, 1308, 1327, 1338, 1356, 1371, 1385, 1386, 1393, 1401, 1403, 1408, 1413, 1424, 1429, 1482, 1486, 1488, 1491, 1492, 1498, 1502, 1508, 1512, 1514, 1516, 1518, 1528, 2967, 2992, 2998, 3006, 3025, 3027, 3031, 3035, 3036, 3040, 3052, 3056, 3082, 3089, 3091, 3095, 3099, 3103, 3109, 3114, 3117, 3118, 3127, 3849
Zero-point energy: 9.360 eV
Entropy at 298.15 K (vibrations below 60 cm^-1 counted as 60): 492.8 J/(mol K)
Rotational constants (GHz): 1.743, 0.400, 0.384

## C[C@]1(CO)CCS[C@H](C=O)[C@@]1(F)S(=O)(=O)c1nc(C(=O)CCl)c[nH]1, C13H16ClFN2O5S2

40
C13H16ClFN2O5S2
S -0.224 3.265 -2.153
C -1.682 3.491 -1.117
H -2.393 4.033 -1.738
O 2.495 0.978 0.731
C -2.234 2.138 -0.713
H -1.431 4.113 -0.258
C 1.322 -3.396 -0.193
H -2.994 0.206 1.027
O -0.154 2.952 1.803
H 0.644 -4.738 2.117
C 2.060 2.097 -1.678
Cl -0.254 -6.798 1.416
C -1.292 2.119 1.629
O 2.445 1.047 -2.132
H -2.395 1.541 -1.611
H -0.808 -4.526 1.154
N 2.154 -1.537 -0.968
H 0.440 2.500 2.407
H -3.205 2.266 -0.227
H 2.634 3.022 -1.844
H 2.568 -3.337 -2.051
C -2.044 0.014 0.527
O 0.635 0.147 2.131
S 1.241 0.292 0.844
H -2.254 -0.499 -0.409
H 0.978 3.021 -0.105
C 0.121 -5.087 1.229
C 1.431 -1.311 0.161
C 0.765 2.343 -0.930
F -0.133 0.204 -1.384
H -1.351 1.400 2.441
C 0.042 1.117 -0.367
C -1.348 1.358 0.277
H -2.173 2.761 1.683
O 1.346 -5.667 -0.765
H -1.455 -0.641 1.166
C 0.972 -4.814 0.004
N 0.907 -2.403 0.660
C 2.089 -2.868 -1.212
H 2.534 -0.802 -1.554

Harmonic vibrations (cm^-1): 17, 39, 44, 59, 68, 82, 94, 110, 117, 131, 153, 174, 178, 187, 210, 211, 225, 246, 250, 273, 275, 286, 293, 305, 308, 325, 352, 360, 368, 388, 417, 424, 476, 488, 528, 534, 565, 580, 604, 623, 666, 705, 709, 737, 740, 754, 799, 812, 832, 852, 904, 910, 930, 940, 948, 958, 967, 995, 1001, 1014, 1055, 1063, 1066, 1079, 1125, 1136, 1151, 1170, 1181, 1189, 1192, 1211, 1237, 1249, 1274, 1295, 1301, 1330, 1330, 1355, 1374, 1382, 1390, 1401, 1419, 1427, 1442, 1449, 1464, 1472, 1484, 1509, 1510, 1515, 1518, 1575, 1769, 1775, 2981, 3033, 3045, 3052, 3058, 3088, 3090, 3105, 3119, 3121, 3131, 3142, 3148, 3290, 3517, 3827
Zero-point energy: 8.068 eV
Entropy at 298.15 K (vibrations below 60 cm^-1 counted as 60): 681.2 J/(mol K)
Rotational constants (GHz): 0.394, 0.109, 0.101